**Computed bond dissociation enthalpy by substituent (gas phase, 298.15 K, from a machine-learned potential, ±2 kJ/mol)**

substituent: molecule, product, bond dissociation enthalpy (kJ/mol)
bromo: BrCCCCc1ccccc1, [CH2]CBr + [CH2]Cc1ccccc1, 368
tert-butyl: CC(C)(C)CCCCc1ccccc1, [CH2]CC(C)(C)C + [CH2]Cc1ccccc1, 373
isopropyl: CC(C)CCCCc1ccccc1, [CH2]CC(C)C + [CH2]Cc1ccccc1, 374
ethyl: CCCCCCc1ccccc1, [CH2]CCC + [CH2]Cc1ccccc1, 374
methylthio: CSCCCCc1ccccc1, [CH2]CSC + [CH2]Cc1ccccc1, 374
methylsulfonyl: CS(=O)(=O)CCCCc1ccccc1, [CH2]CS(C)(=O)=O + [CH2]Cc1ccccc1, 375
carboxy: O=C(O)CCCCc1ccccc1, [CH2]CC(=O)O + [CH2]Cc1ccccc1, 376
carbamoyl: NC(=O)CCCCc1ccccc1, [CH2]CC(N)=O + [CH2]Cc1ccccc1, 377
phenyl: c1ccc(CCCCc2ccccc2)cc1, [CH2]Cc1ccccc1 + [CH2]Cc1ccccc1, 378
acetoxy: CC(=O)OCCCCc1ccccc1, [CH2]COC(C)=O + [CH2]Cc1ccccc1, 381
methylsulfonyloxy: CS(=O)(=O)OCCCCc1ccccc1, [CH2]COS(C)(=O)=O + [CH2]Cc1ccccc1, 384
sulfooxy: O=S(=O)(O)OCCCCc1ccccc1, [CH2]COS(=O)(=O)O + [CH2]Cc1ccccc1, 395

chloro: NCC(O)CCl, N[CH]C(O)CCl + [H], 385
methoxycarbonyl: COC(=O)CC(O)CN, COC(=O)CC(O)[CH]N + [H], 386
formyl: NCC(O)CC=O, N[CH]C(O)CC=O + [H], 388
4-methylphenyl: Cc1ccc(CC(O)CN)cc1, Cc1ccc(CC(O)[CH]N)cc1 + [H], 388
methylsulfonyl: CS(=O)(=O)CC(O)CN, CS(=O)(=O)CC(O)[CH]N + [H], 389
ethyl: CCCC(O)CN, CCCC(O)[CH]N + [H], 390
methylthio: CSCC(O)CN, CSCC(O)[CH]N + [H], 390
bromo: NCC(O)CBr, N[CH]C(O)CBr + [H], 391
tert-butyl: CC(C)(C)CC(O)CN, CC(C)(C)CC(O)[CH]N + [H], 394
benzyl: NCC(O)CCc1ccccc1, N[CH]C(O)CCc1ccccc1 + [H], 394
propargyl: C#CCCC(O)CN, C#CCCC(O)[CH]N + [H], 394
cyano: N#CCC(O)CN, N#CCC(O)[CH]N + [H], 395

hydroxy: COC(=O)N1CCN(O)CC1, COC(=O)N1[CH]CN(O)CC1 + [H], 394
H: COC(=O)N1CCNCC1, COC(=O)N1[CH]CNCC1 + [H], 394
methyl: COC(=O)N1CCN(C)CC1, COC(=O)N1[CH]CN(C)CC1 + [H], 395
mercapto: COC(=O)N1CCN(S)CC1, COC(=O)N1[CH]CN(S)CC1 + [H], 395
isopropyl: COC(=O)N1CCN(C(C)C)CC1, COC(=O)N1[CH]CN(C(C)C)CC1 + [H], 395
carbamoyl: COC(=O)N1CCN(C(N)=O)CC1, COC(=O)N1[CH]CN(C(N)=O)CC1 + [H], 395
bromo: COC(=O)N1CCN(Br)CC1, COC(=O)N1[CH]CN(Br)CC1 + [H], 396
cyclopropyl: COC(=O)N1CCN(C2CC2)CC1, COC(=O)N1[CH]CN(C2CC2)CC1 + [H], 396
formyl: COC(=O)N1CCN(C=O)CC1, COC(=O)N1[CH]CN(C=O)CC1 + [H], 397
methylthio: COC(=O)N1CCN(SC)CC1, COC(=O)N1[CH]CN(SC)CC1 + [H], 397
methoxy: COC(=O)N1CCN(OC)CC1, COC(=O)N1[CH]CN(OC)CC1 + [H], 399
ethyl: CCN1CCN(C(=O)OC)CC1, CCN1C[CH]N(C(=O)OC)CC1 + [H], 401